Calculated reaction enthalpies from bond strengths (isolated molecules, 298.15 K, bond dissociation enthalpies in kJ/mol, from a machine-learned potential, ±2 kJ/mol):

CC(O)=CCC(=O)O + OO → O + O=C(O)CC=C(O)CO; broken H-C in CC(O)=CCC(=O)O 376.1, O-O in OO 209.5; formed H-O in O 496.4, C-O in O=C(O)CC=C(O)CO 342.7; ΔH 585.6 - 839.1 = -253.5 kJ/mol

CN=C(C)C + ClCl → CN=C(C)Cl + CCl; broken C-C in CN=C(C)C 363.6, Cl-Cl in ClCl 242.0; formed C-Cl in CN=C(C)Cl 365.2, C-Cl in CCl 349.7; ΔH 605.6 - 714.9 = -109.3 kJ/mol

CC(C)(C)CN=CCF + Cl → CCl + CC(C)CN=CCF; broken C-C in CC(C)(C)CN=CCF 371.3, Cl-H in Cl 431.1; formed C-Cl in CCl 349.7, C-H in CC(C)CN=CCF 410.8; ΔH 802.4 - 760.5 = 41.9 kJ/mol